**Bond dissociation enthalpy by substituent (computed, gas phase, 298.15 K, ±3 kJ/mol)**

substituent: molecule | product | bond dissociation enthalpy (kJ/mol)
isopropenyl: C=C(C)COC(=N)CC#CC | C=C(C)COC(=[N])CC#CC + [H] | 420.6
phenoxy: CC#CCC(=N)OCOc1ccccc1 | CC#CCC(=[N])OCOc1ccccc1 + [H] | 422.1
H: CC#CCC(=N)OC | CC#CCC(=[N])OC + [H] | 422.7
hydroxymethyl: CC#CCC(=N)OCCO | CC#CCC(=[N])OCCO + [H] | 425.6
2-hydroxyethyl: CC#CCC(=N)OCCCO | CC#CCC(=[N])OCCCO + [H] | 431.5